Tautomeric equilibria (computed, isolated molecules, 298.15 K, from a machine-learned potential, ±2 kJ/mol):

tautomer A: tautomer B, ΔH (A to B) (kJ/mol), ΔG (A to B) (kJ/mol)
CCCC(=O)C=CCBr: CCC=C(O)C=CCBr, 34.4, 35.5
CC(=O)Oc1c[nH]c2ccccc12: C=C(O)Oc1c[nH]c2ccccc12, 115.2, 116.7
CNc1nc(C#N)c[nH]1: CNc1ncc(C#N)[nH]1, 0.8, 0.2
COc1cnc(NC(C)=O)cn1: COc1c[nH]c(=NC(C)=O)cn1, 54.2, 56.1
COc1cnc(NC(C)=O)cn1: C=C(O)Nc1cnc(OC)cn1, 99.0, 102.1
COc1cnc(NC(C)=O)cn1: C=C(O)N=c1cnc(OC)c[nH]1, 166.5, 168.8
COc1cnc(NC(C)=O)cn1: COc1cnc(N=C(C)O)cn1, 25.3, 29.5
CC(=O)NC1CCCC1CN: C=C(O)NC1CCCC1CN, 111.5, 114.8
CC(=O)NC1CCCC1CN: CC(O)=NC1CCCC1CN, 43.6, 49.2
N#CN1CCOC([N+](=O)[O-])C1: N#CN1CCOC(=[N+]([O-])O)C1, 65.1, 62.3
COCC(C(=O)O)C(=O)NCC#N: COCC(C(=O)O)C(O)=NCC#N, 41.5, 42.4
COCC(C(=O)O)C(=O)NCC#N: COCC(C(O)=NCC#N)=C(O)O, 74.3, 76.4
COCC(C(=O)O)C(=O)NCC#N: COCC(C(=O)O)=C(O)NCC#N, 25.3, 25.8
COCC(C(=O)O)C(=O)NCC#N: COCC(C(=O)NCC#N)=C(O)O, 27.4, 28.2
CC=NCC=O: CC=NC=CO, -0.9, 2.8